Calculated geometry (isolated molecules, Å, at the energy minimum):

50
C17H30N2O
C 0.53 3.91 1.31
C -0.36 3.67 0.14
H 0.60 4.91 1.70
H -3.27 -3.34 -0.28
C -0.14 -0.29 -0.19
C -2.65 0.09 -0.10
H -2.56 -2.50 1.09
H -2.10 4.91 0.11
H 2.65 -3.61 2.28
H -2.44 0.14 0.97
C 1.13 3.62 -0.05
H 1.56 2.64 -0.20
C -1.13 1.82 -1.09
H 3.71 -1.55 2.49
H 1.12 -2.68 -1.44
C 3.31 -1.84 1.52
C -1.17 4.79 -0.44
H 1.15 -4.21 0.59
H 0.92 -0.13 -1.92
C 2.67 -0.63 0.84
H -1.40 4.61 -1.49
H 2.71 -3.83 -0.14
O -1.01 2.43 0.18
C 1.87 -3.40 0.42
H -0.61 5.73 -0.37
H -3.34 0.92 -0.31
C -2.65 -2.48 -0.00
N 2.29 -2.86 1.70
C 1.23 -2.30 -0.42
H 1.89 -0.25 1.51
H -0.07 0.21 0.77
C -1.36 0.32 -0.88
H -0.97 -3.71 -0.52
N 1.10 0.01 -0.93
C -0.16 -1.83 0.06
H -3.54 -1.26 -1.51
H -0.22 2.00 -1.67
C -1.26 -2.65 -0.60
H -1.29 -2.44 -1.68
H -4.36 -1.20 0.04
C 2.06 -1.02 -0.50
H -1.98 2.24 -1.64
C -3.37 -1.22 -0.43
H 4.15 -2.20 0.90
H 1.60 4.43 -0.58
H 2.85 -1.10 -1.24
H -0.22 -2.01 1.14
H 3.40 0.17 0.69
H -1.47 -0.11 -1.89
H 0.58 3.12 2.05

Structure: CC1(OC[C@@H]2CCCC[C@H]3[C@@H]4CNCC[C@@H]4N[C@@H]23)CC1

43
C18H23NO
H 0.45 0.71 4.26
C -1.60 1.14 3.79
H -2.78 -0.05 2.45
C -0.39 1.51 0.71
H -2.27 2.00 3.81
H 1.05 0.58 1.99
H -0.17 2.16 5.01
H -1.06 -0.39 2.33
H 1.42 2.82 3.35
H -0.51 3.66 0.52
C -0.02 -3.86 -2.65
C 0.77 1.60 1.71
C 0.70 -1.54 -2.32
C -0.17 1.59 4.08
H -2.42 -2.07 -1.08
H -0.14 3.28 2.73
C -1.21 -3.58 -2.04
C -1.47 -2.28 -1.56
H 0.20 -4.85 -3.02
C 3.14 -2.13 -3.59
H 1.63 2.01 1.18
H 1.52 0.45 -2.09
C 2.20 -3.11 -3.44
H 3.63 -0.05 -3.22
N -1.69 1.29 1.29
O -0.02 0.39 -0.08
C -0.87 0.10 -1.18
C 2.88 -0.83 -3.11
H -0.73 0.85 -1.98
H -1.92 0.15 -0.86
H -1.35 2.78 -0.77
C 1.69 -0.54 -2.48
C -1.79 0.42 2.46
H -1.95 -4.36 -1.92
H 0.43 2.87 -0.75
H -1.93 0.48 4.60
C -0.46 2.78 -0.13
H 2.39 -4.11 -3.81
H 4.08 -2.34 -4.08
H -2.18 2.16 1.44
C 0.96 -2.84 -2.81
C -0.55 -1.27 -1.69
C 0.48 2.41 2.97

Structure: C[C@@]1(OCc2cccc3ccccc23)CCCCCN1

31
C9H13F2N5O2
H 2.33 -2.08 0.55
N 1.54 0.93 -2.01
H -1.26 -2.60 1.75
H 0.75 -2.07 -0.22
C 0.79 -3.29 1.57
O -0.18 -0.09 0.87
C 1.92 0.03 2.09
H 2.62 -0.57 2.67
N -1.07 3.25 -4.00
H 1.49 0.78 2.74
N 1.29 0.35 -0.85
C -2.27 1.39 -0.24
N 0.65 1.66 -2.64
C 1.26 -2.09 0.74
F -3.20 0.72 -0.97
N -1.44 2.58 -2.82
F -2.66 2.70 -0.23
H -0.91 2.55 -4.71
C -0.35 -2.68 2.36
H -0.18 3.70 -3.84
C 0.08 0.51 -0.29
C -0.92 1.26 -0.87
C -0.58 1.84 -2.10
H -0.58 -3.18 3.29
H -2.29 2.90 -2.40
H 2.45 0.50 1.27
H 1.57 -3.62 2.26
H -2.29 1.02 0.78
O 0.13 -1.37 2.68
H 0.49 -4.14 0.96
C 0.83 -0.88 1.58

Structure: C[C@@]1(Oc2nnnc(NN)c2C(F)F)CCCO1

40
C11H21F4N2OP
H 0.26 2.38 0.50
H 3.28 1.58 -1.15
H 4.02 -1.08 2.07
C 2.34 -0.93 0.77
O 4.76 -0.82 0.23
H -1.86 -2.02 -0.92
N 1.51 0.09 0.10
H 1.05 1.24 -3.05
C -0.63 0.86 -1.75
C -2.67 -0.55 1.63
C -4.04 -0.65 2.24
F -3.03 -1.20 -2.34
C -0.78 2.04 0.48
H -2.22 -1.55 1.65
H 1.69 -0.76 -1.83
C 0.83 1.21 -1.98
F -4.60 0.54 2.42
H 3.75 0.55 1.44
H -0.03 -0.39 1.39
H -0.85 -0.08 -2.27
H -3.61 -2.00 -0.58
H 4.46 -0.37 -0.58
F -3.98 -1.25 3.44
C -2.77 -1.42 -0.99
C 3.76 -0.52 1.18
C 1.79 0.22 -1.33
H -1.39 2.80 -0.00
F -4.87 -1.38 1.48
H 1.06 2.20 -1.58
N 3.18 0.63 -1.51
H 3.39 0.67 -2.50
C -0.90 0.70 -0.25
C 0.11 -0.30 0.31
H -0.07 -1.30 -0.13
H -2.08 0.09 2.28
P -2.69 0.19 -0.08
H -1.28 1.62 -2.18
H 1.81 -1.18 1.69
H 2.41 -1.85 0.17
H -1.11 1.96 1.52

Structure: C[C@@]1([P@@](CF)CC(F)(F)F)CC[C@@H](N)N(CCO)C1